**Electron affinities of radicals (computed, gas phase, 298.15 K, ±0.7 kcal/mol)**

radical	anion	electron affinity (kcal/mol)
Cc1cnc(C([NH])=O)c2cc(C(C)(C)C)nnc12	Cc1cnc(C([NH-])=O)c2cc(C(C)(C)C)nnc12	75.6